Computed conformers of CC(=O)C[C@@H]1C(=O)OC[C@@H]1C(C)(C)C (gas phase, atoms numbered as in the SMILES, hydrogens last, from a machine-learned potential, ±0.4 kJ/mol)

conformer: shape, relative energy (kJ/mol)
1: C1-C2-C4-C5 136°; C2-C4-C5-C6 -70°; C9-C10-C11-C12 -58°, 0.00
2: C1-C2-C4-C5 176°; C2-C4-C5-C6 55°; C9-C10-C11-C12 56°, 4.42
3: C1-C2-C4-C5 180°; C2-C4-C5-C6 54°; C9-C10-C11-C12 -64°, 4.46
4: C1-C2-C4-C5 117°; C2-C4-C5-C6 -71°; C9-C10-C11-C12 -174°, 8.50